Calculated geometry (gas phase, Å, at the energy minimum)

19
C7H7F3O2
H 2.2572 0.2754 -1.0541
F 0.1975 -2.3220 -2.7686
H -2.7457 2.4159 2.5191
O -2.3295 2.4458 1.6482
H -0.2181 2.4982 0.1469
C 0.1359 -0.9734 0.4365
C 1.1758 0.1643 -1.0032
O -1.0709 0.8872 2.6502
H 1.2759 0.7526 1.1517
F 0.1770 -3.5089 -0.9660
C 0.7729 -2.4774 -1.5673
H -1.3098 1.2506 -0.4132
H 0.7143 0.6830 -1.8428
C -1.3231 1.5499 1.6781
C 0.6767 -1.2399 -0.7568
F 2.0484 -2.8216 -1.7930
C 0.5415 0.4864 0.3922
C -0.5870 1.4951 0.3685
H -0.3891 -1.5611 1.1736

Structure: O=C(O)C[C@H]1C=C(C(F)(F)F)C1